A relaxed molecule: calculated positions (Å); atoms in the order of the SMILES, hydrogens last

Positions:
N1 -0.824 1.980 2.534
C2 -0.469 1.916 1.115
C3 0.867 1.259 0.975
C4 1.164 0.185 0.227
C5 0.243 -0.567 -0.609
C6 0.618 -1.615 -1.354
C7 -0.322 -2.360 -2.231
F8 -0.358 -3.704 -1.864
H9 -1.695 2.480 2.657
H10 -0.967 1.045 2.895
H11 -1.217 1.415 0.496
H12 -0.392 2.943 0.754
H13 1.654 1.707 1.569
H14 2.187 -0.175 0.237
H15 -0.797 -0.264 -0.635
H16 1.651 -1.949 -1.347
H17 -1.333 -1.964 -2.144
H18 -0.010 -2.330 -3.274

Bonds of each atom but hydrogen, with their lengths:
N1: C2 1.464, H9 1.012, H10 1.012
C2: N1 1.464, C3 1.495, H11 1.093, H12 1.091
C3: C2 1.495, C4 1.342, H13 1.083
C4: C3 1.342, C5 1.453, H14 1.085
C5: C4 1.453, C6 1.339, H15 1.084
C6: C5 1.339, C7 1.486, H16 1.086
C7: C6 1.486, F8 1.394, H17 1.089, H18 1.089
F8: C7 1.394

Double bonds: C3=C4, C5=C6

C3=C4 Z: C2 and C5 on the same side
C5=C6 E: C4 and C7 on opposite sides

SMILES: NC/C=C\C=C\CF